## Bond dissociation enthalpies (computed, gas phase, 298.15 K, machine-learned potential, ±0.4 kcal/mol)

### CC(C)(C)CC1CC1

bond,radicals formed,bond dissociation enthalpy (kcal/mol)
C-C,[CH3] + C[C](C)CC1CC1,87.2
C-C,C[C](C)C + [CH2]C1CC1,83.4
C-C,[CH2]C(C)(C)C + [CH]1CC1,98.3
C-H,[CH2]C(C)(C)CC1CC1 + [H],102.0
C-H,CC(C)(C)[CH]C1CC1 + [H],97.6
C-H,CC(C)(C)C[C]1CC1 + [H],105.5
C-H,CC(C)(C)CC1[CH]C1 + [H],108.6

### CC(C)(C)F

bond,radicals formed,bond dissociation enthalpy (kcal/mol)
C-C,[CH3] + C[C](C)F,90.9
C-F,C[C](C)C + [F],116.8
C-H,[CH2]C(C)(C)F + [H],103.5

### CC(C)(C)N

bond,radicals formed,bond dissociation enthalpy (kcal/mol)
C-C,[CH3] + C[C](C)N,82.4
C-N,C[C](C)C + [NH2],85.8
C-H,[CH2]C(C)(C)N + [H],101.7
N-H,CC(C)(C)[NH] + [H],100.8

### CC(C)(C)O

bond,radicals formed,bond dissociation enthalpy (kcal/mol)
C-C,[CH3] + C[C](C)O,86.2
C-O,C[C](C)C + [OH],96.1
C-H,[CH2]C(C)(C)O + [H],102.5
O-H,CC(C)(C)[O] + [H],106.5

### CC(C)(C)S

bond,radicals formed,bond dissociation enthalpy (kcal/mol)
C-C,[CH3] + C[C](C)S,83.6
C-S,C[C](C)C + [SH],73.0
C-H,[CH2]C(C)(C)S + [H],100.7
S-H,CC(C)(C)[S] + [H],88.0

### CC(C)(C=O)CBr

bond,radicals formed,bond dissociation enthalpy (kcal/mol)
C-C,[CH3] + C[C](C=O)CBr,76.7
C-C,C[C](C)CBr + [CH]=O,75.8
C-C,C[C](C)C=O + [CH2]Br,75.7
C-Br,[CH2]C(C)(C)C=O + [Br],70.5
C-H,[CH2]C(C)(C=O)CBr + [H],101.9
C-H,CC(C)([C]=O)CBr + [H],89.4
C-H,CC(C)([CH]Br)C=O + [H],99.1

### CC(C)(C=O)CC#N

bond,radicals formed,bond dissociation enthalpy (kcal/mol)
C-C,[CH3] + C[C](C=O)CC#N,79.3
C-C,C[C](C)CC#N + [CH]=O,81.9
C-C,C[C](C)C=O + [CH2]C#N,70.2
C-C,[CH2]C(C)(C)C=O + [C]#N,121.4
C-H,[CH2]C(C)(C=O)CC#N + [H],102.3
C-H,CC(C)([C]=O)CC#N + [H],90.1
C-H,CC(C)([CH]C#N)C=O + [H],94.2

### CC(C)(C=O)CC(=O)O

bond,radicals formed,bond dissociation enthalpy (kcal/mol)
C-C,[CH3] + C[C](C=O)CC(=O)O,77.4
C-C,C[C](C)CC(=O)O + [CH]=O,80.6
C-C,C[C](C)C=O + [CH2]C(=O)O,72.0
C-C,[CH2]C(C)(C)C=O + O=[C]O,92.4
C-O,CC(C)(C=O)C[C]=O + [OH],109.5
C-H,[CH2]C(C)(C=O)CC(=O)O + [H],101.5
C-H,CC(C)([C]=O)CC(=O)O + [H],89.5
C-H,CC(C)([CH]C(=O)O)C=O + [H],95.2
O-H,CC(C)(C=O)CC([O])=O + [H],109.7